**Conformers (calculated, isolated molecules, atoms numbered as in the SMILES, hydrogens last, from a machine-learned potential, ±0.4 kJ/mol)**

**Nc1ccc([C@@H]2CC[C@H]2[N+](=O)[O-])cc1**

conformer	shape	energy above the lowest (kJ/mol)
1	H15-N1-C2-C3 -157°; C4-C5-C6-C7 -37°; C8-C9-N10-O11 41°	0.00
2	H15-N1-C2-C3 -157°; C4-C5-C6-C7 -28°; C8-C9-N10-O11 129°	2.02
3	H15-N1-C2-C3 27°; C4-C5-C6-C7 35°; C8-C9-N10-O11 -139°	9.47
4	H15-N1-C2-C3 156°; C4-C5-C6-C7 -154°; C8-C9-N10-O11 31°	9.58

**Nc1ccc([C@@H]2CC[C@@H]2[SiH3])cc1**

conformer	shape	energy above the lowest (kJ/mol)
1	H13-N1-C2-C3 27°; C4-C5-C6-C7 -10°	0.00
2	H13-N1-C2-C3 156°; C4-C5-C6-C7 16°	3.39

**Nc1ccc([C@@H]2CC[C@H]2[SiH3])cc1**

conformer	shape	energy above the lowest (kJ/mol)
1	H13-N1-C2-C3 157°; C4-C5-C6-C7 52°	0.00
2	H13-N1-C2-C3 -27°; C4-C5-C6-C7 127°	2.33
3	H13-N1-C2-C3 155°; C4-C5-C6-C7 -141°	6.05

**Nc1ccc([C@@H]2CC[C@@H]2c2ccccc2)cc1**

conformer	shape	energy above the lowest (kJ/mol)
1	H18-N1-C2-C3 156°; C4-C5-C6-C7 -148°; C8-C9-C10-C11 176°	0.00
2	H18-N1-C2-C3 27°; C4-C5-C6-C7 -175°; C8-C9-C10-C11 -34°	0.30
3	H18-N1-C2-C3 -28°; C4-C5-C6-C7 -155°; C8-C9-C10-C11 -167°	3.66
4	H18-N1-C2-C3 27°; C4-C5-C6-C7 -10°; C8-C9-C10-C11 -26°	4.00
5	H18-N1-C2-C3 -155°; C4-C5-C6-C7 37°; C8-C9-C10-C11 20°	4.24

**Nc1ccc([C@@H]2CC[C@H]2c2ccccc2)cc1**

conformer	shape	energy above the lowest (kJ/mol)
1	H18-N1-C2-C3 -156°; C4-C5-C6-C7 53°; C8-C9-C10-C11 -24°	0.00
2	H18-N1-C2-C3 156°; C4-C5-C6-C7 165°; C8-C9-C10-C11 50°	0.65
3	H18-N1-C2-C3 -156°; C4-C5-C6-C7 -140°; C8-C9-C10-C11 10°	0.87
4	H18-N1-C2-C3 28°; C4-C5-C6-C7 35°; C8-C9-C10-C11 -140°	0.96
5	H18-N1-C2-C3 28°; C4-C5-C6-C7 142°; C8-C9-C10-C11 91°	3.66

**O=C(O)[C@@H]1CC[C@@H]1C(F)F**

conformer	shape	energy above the lowest (kJ/mol)
1	O1-C2-O3-H11 2°; O1-C2-C4-C5 25°; C6-C7-C8-F9 -173°	0.00
2	O1-C2-O3-H11 1°; O1-C2-C4-C5 59°; C6-C7-C8-F9 76°	0.92
3	O1-C2-O3-H11 -3°; O1-C2-C4-C5 -145°; C6-C7-C8-F9 -172°	5.85
4	O1-C2-O3-H11 3°; O1-C2-C4-C5 3°; C6-C7-C8-F9 -51°	8.74
5	O1-C2-O3-H11 -4°; O1-C2-C4-C5 -160°; C6-C7-C8-F9 -55°	13.31